**Computed bond strengths (isolated molecules, 298.15 K, some bonds left out, from a machine-learned potential, ±0.6 kcal/mol)**

C[Si](C)(C)C1(NC(=O)c2nc(S)no2)CC2CCCNC2C1

| bond | radicals formed | bond dissociation enthalpy (kcal/mol) |
| --- | --- | --- |
| C-Si | methyl radical ([CH3]) + C[Si](C)C1(NC(=O)c2nc(S)no2)CC2CCCNC2C1 | 91.2 |
| C-Si | C[Si](C)C + O=C(N[C]1CC2CCCNC2C1)c1nc(S)no1 | 78.8 |
| C-N | C[Si](C)(C)[C]1CC2CCCNC2C1 + [NH]C(=O)c1nc(S)no1 | 94.9 |
| C-N | C[Si](C)(C)C1([NH])CC2CCCNC2C1 + O=[C]c1nc(S)no1 | 100.3 |
| C-C | C[Si](C)(C)C1(N[C]=O)CC2CCCNC2C1 + Sc1n[c]on1 | 105.8 |
| C-S | C[Si](C)(C)C1(NC(=O)c2n[c]no2)CC2CCCNC2C1 + sulfanyl radical ([SH]) | 93.3 |
| C-H | [CH2][Si](C)(C)C1(NC(=O)c2nc(S)no2)CC2CCCNC2C1 + hydrogen atom ([H]) | 99.9 |
| N-H | C[Si](C)(C)C1([N]C(=O)c2nc(S)no2)CC2CCCNC2C1 + hydrogen atom ([H]) | 105.7 |
| S-H | C[Si](C)(C)C1(NC(=O)c2nc([S])no2)CC2CCCNC2C1 + hydrogen atom ([H]) | 85.4 |
| C-H | C[Si](C)(C)C1(NC(=O)c2nc(S)no2)[CH]C2CCCNC2C1 + hydrogen atom ([H]) | 95.0 |
| C-H | C[Si](C)(C)C1(NC(=O)c2nc(S)no2)C[C]2CCCNC2C1 + hydrogen atom ([H]) | 93.9 |
| C-H | C[Si](C)(C)C1(NC(=O)c2nc(S)no2)CC2[CH]CCNC2C1 + hydrogen atom ([H]) | 98.3 |
| C-H | C[Si](C)(C)C1(NC(=O)c2nc(S)no2)CC2C[CH]CNC2C1 + hydrogen atom ([H]) | 99.4 |
| C-H | C[Si](C)(C)C1(NC(=O)c2nc(S)no2)CC2CC[CH]NC2C1 + hydrogen atom ([H]) | 93.8 |
| N-H | C[Si](C)(C)C1(NC(=O)c2nc(S)no2)CC2CCC[N]C2C1 + hydrogen atom ([H]) | 94.4 |
| C-H | C[Si](C)(C)C1(NC(=O)c2nc(S)no2)C[C]2NCCCC2C1 + hydrogen atom ([H]) | 92.7 |
| C-H | C[Si](C)(C)C1(NC(=O)c2nc(S)no2)[CH]C2NCCCC2C1 + hydrogen atom ([H]) | 98.9 |

C[Si](C)(C)C1(S(=O)(=O)NC=O)CC(NO)CCS1

| bond | radicals formed | bond dissociation enthalpy (kcal/mol) |
| --- | --- | --- |
| C-Si | methyl radical ([CH3]) + C[Si](C)C1(S(=O)(=O)NC=O)CC(NO)CCS1 | 92.3 |
| C-S | C[Si](C)(C)[C]1CC(NO)CCS1 + O=CN[S](=O)=O | 67.3 |
| N-S | C[Si](C)(C)C1([S](=O)=O)CC(NO)CCS1 + [NH]C=O | 76.8 |
| C-N | C[Si](C)(C)C1(S([NH])(=O)=O)CC(NO)CCS1 + formyl radical ([CH]=O) | 95.5 |
| C-N | C[Si](C)(C)C1(S(=O)(=O)NC=O)C[CH]CCS1 + [NH]O | 70.4 |
| N-O | C[Si](C)(C)C1(S(=O)(=O)NC=O)CC([NH])CCS1 + hydroxyl radical ([OH]) | 63.8 |
| C-H | [CH2][Si](C)(C)C1(S(=O)(=O)NC=O)CC(NO)CCS1 + hydrogen atom ([H]) | 100.5 |
| N-H | C[Si](C)(C)C1(S(=O)(=O)[N]C=O)CC(NO)CCS1 + hydrogen atom ([H]) | 108.4 |
| C-H | C[Si](C)(C)C1(S(=O)(=O)N[C]=O)CC(NO)CCS1 + hydrogen atom ([H]) | 96.5 |
| C-H | C[Si](C)(C)C1(S(=O)(=O)NC=O)C[C](NO)CCS1 + hydrogen atom ([H]) | 93.7 |
| N-H | C[Si](C)(C)C1(S(=O)(=O)NC=O)CC([N]O)CCS1 + hydrogen atom ([H]) | 82.1 |
| O-H | C[Si](C)(C)C1(S(=O)(=O)NC=O)CC(N[O])CCS1 + hydrogen atom ([H]) | 74.6 |
| C-H | C[Si](C)(C)C1(S(=O)(=O)NC=O)CC(NO)[CH]CS1 + hydrogen atom ([H]) | 99.2 |
| C-H | C[Si](C)(C)C1(S(=O)(=O)NC=O)CC(NO)C[CH]S1 + hydrogen atom ([H]) | 94.6 |

C[Si](C)(C)C1(S)OC1O

| bond | radicals formed | bond dissociation enthalpy (kcal/mol) |
| --- | --- | --- |
| C-Si | methyl radical ([CH3]) + C[Si](C)C1(S)OC1O | 93.3 |
| C-Si | C[Si](C)C + OC1O[C]1S | 91.2 |
| C-S | C[Si](C)(C)[C]1OC1O + sulfanyl radical ([SH]) | 73.9 |
| C-O | C[Si](C)(C)C1(S)[CH]O1 + hydroxyl radical ([OH]) | 105.5 |
| C-H | [CH2][Si](C)(C)C1(S)OC1O + hydrogen atom ([H]) | 101.3 |
| S-H | C[Si](C)(C)C1([S])OC1O + hydrogen atom ([H]) | 84.5 |
| C-H | C[Si](C)(C)C1(S)O[C]1O + hydrogen atom ([H]) | 101.9 |

C[Si](C)(C)C1([N+](=O)[O-])SNC(N)C1F

| bond | radicals formed | bond dissociation enthalpy (kcal/mol) |
| --- | --- | --- |
| C-Si | methyl radical ([CH3]) + C[Si](C)C1([N+](=O)[O-])SNC(N)C1F | 93.3 |
| C-Si | C[Si](C)C + NC1NS[C]([N+](=O)[O-])C1F | 80.1 |
| C-N | C[Si](C)(C)C1([N+](=O)[O-])SN[CH]C1F + amino radical ([NH2]) | 84.3 |
| C-F | C[Si](C)(C)C1([N+](=O)[O-])[CH]C(N)NS1 + fluorine atom ([F]) | 108.0 |
| C-H | [CH2][Si](C)(C)C1([N+](=O)[O-])SNC(N)C1F + hydrogen atom ([H]) | 101.0 |
| N-H | C[Si](C)(C)C1([N+](=O)[O-])S[N]C(N)C1F + hydrogen atom ([H]) | 82.2 |
| C-H | C[Si](C)(C)C1([N+](=O)[O-])SN[C](N)C1F + hydrogen atom ([H]) | 93.3 |
| N-H | C[Si](C)(C)C1([N+](=O)[O-])SNC([NH])C1F + hydrogen atom ([H]) | 103.1 |
| C-H | C[Si](C)(C)C1([N+](=O)[O-])SNC(N)[C]1F + hydrogen atom ([H]) | 97.6 |

C[Si](C)(C)C12NCC(OCc3ccncn3)CC1CCO2

| bond | radicals formed | bond dissociation enthalpy (kcal/mol) |
| --- | --- | --- |
| C-Si | methyl radical ([CH3]) + C[Si](C)C12NCC(OCc3ccncn3)CC1CCO2 | 93.7 |
| C-Si | C[Si](C)C + c1cc(COC2CN[C]3OCCC3C2)ncn1 | 81.3 |
| C-O | C[Si](C)(C)C12NC[CH]CC1CCO2 + [O]Cc1ccncn1 | 85.6 |
| C-O | C[Si](C)(C)C12NCC([O])CC1CCO2 + [CH2]c1ccncn1 | 76.2 |
| C-C | [CH2]OC1CNC2([Si](C)(C)C)OCCC2C1 + [c]1ccncn1 | 95.8 |
| C-H | [CH2][Si](C)(C)C12NCC(OCc3ccncn3)CC1CCO2 + hydrogen atom ([H]) | 100.8 |
| N-H | C[Si](C)(C)C12[N]CC(OCc3ccncn3)CC1CCO2 + hydrogen atom ([H]) | 94.5 |
| C-H | C[Si](C)(C)C12N[CH]C(OCc3ccncn3)CC1CCO2 + hydrogen atom ([H]) | 91.7 |
| C-H | C[Si](C)(C)C12NC[C](OCc3ccncn3)CC1CCO2 + hydrogen atom ([H]) | 95.5 |
| C-H | C[Si](C)(C)C12NCC(O[CH]c3ccncn3)CC1CCO2 + hydrogen atom ([H]) | 82.8 |
| C-H | C[Si](C)(C)C12NCC(OCc3[c]cncn3)CC1CCO2 + hydrogen atom ([H]) | 116.0 |
| C-H | C[Si](C)(C)C12NCC(OCc3c[c]ncn3)CC1CCO2 + hydrogen atom ([H]) | 107.2 |
| C-H | C[Si](C)(C)C12NCC(OCc3ccn[c]n3)CC1CCO2 + hydrogen atom ([H]) | 109.1 |
| C-H | C[Si](C)(C)C12NCC(OCc3ccncn3)[CH]C1CCO2 + hydrogen atom ([H]) | 99.3 |
| C-H | C[Si](C)(C)C12NCC(OCc3ccncn3)C[C]1CCO2 + hydrogen atom ([H]) | 96.5 |
| C-H | C[Si](C)(C)C12NCC(OCc3ccncn3)CC1[CH]CO2 + hydrogen atom ([H]) | 98.9 |
| C-H | C[Si](C)(C)C12NCC(OCc3ccncn3)CC1C[CH]O2 + hydrogen atom ([H]) | 94.0 |

C[Si](C)(C)C1C(F)C1F

| bond | radicals formed | bond dissociation enthalpy (kcal/mol) |
| --- | --- | --- |
| C-Si | methyl radical ([CH3]) + C[Si](C)C1C(F)C1F | 93.1 |
| C-Si | C[Si](C)C + FC1[CH]C1F | 102.8 |
| C-F | C[Si](C)(C)C1[CH]C1F + fluorine atom ([F]) | 117.5 |
| C-H | [CH2][Si](C)(C)C1C(F)C1F + hydrogen atom ([H]) | 101.2 |
| C-H | C[Si](C)(C)[C]1C(F)C1F + hydrogen atom ([H]) | 104.5 |
| C-H | C[Si](C)(C)C1[C](F)C1F + hydrogen atom ([H]) | 107.0 |